Conformers, calculated (gas phase, atoms numbered as in the SMILES, hydrogens last, ±0.004 eV)

COC(=O)CN(C)/C=C/F

| conformer | shape | energy above the lowest (eV) |
| --- | --- | --- |
| 1 | C1-O2-C3-O4 0°; O2-C3-C5-N6 -178°; C3-C5-N6-C7 -67°; C5-N6-C8-C9 -148° | 0.000 |
| 2 | C1-O2-C3-O4 1°; O2-C3-C5-N6 -154°; C3-C5-N6-C7 -74°; C5-N6-C8-C9 6° | 0.019 |
| 3 | C1-O2-C3-O4 3°; O2-C3-C5-N6 40°; C3-C5-N6-C7 -82°; C5-N6-C8-C9 7° | 0.034 |

COC(=O)CN(C)/C=C\F

| conformer | shape | energy above the lowest (eV) |
| --- | --- | --- |
| 1 | C1-O2-C3-O4 -1°; O2-C3-C5-N6 -171°; C3-C5-N6-C7 -75°; C5-N6-C8-C9 8° | 0.000 |
| 2 | C1-O2-C3-O4 3°; O2-C3-C5-N6 5°; C3-C5-N6-C7 -77°; C5-N6-C8-C9 2° | 0.049 |
| 3 | C1-O2-C3-O4 0°; O2-C3-C5-N6 -175°; C3-C5-N6-C7 69°; C5-N6-C8-C9 159° | 0.053 |

CO/C=C/N(C)CCl

| conformer | shape | energy above the lowest (eV) |
| --- | --- | --- |
| 1 | C1-O2-C3-C4 -3°; C3-C4-N5-C6 -4°; C4-N5-C7-Cl8 72° | 0.000 |
| 2 | C1-O2-C3-C4 3°; C3-C4-N5-C6 134°; C4-N5-C7-Cl8 74° | 0.026 |
| 3 | C1-O2-C3-C4 143°; C3-C4-N5-C6 7°; C4-N5-C7-Cl8 -74° | 0.051 |
| 4 | C1-O2-C3-C4 -147°; C3-C4-N5-C6 -139°; C4-N5-C7-Cl8 -73° | 0.061 |

CO/C=C\N(C)CCl

| conformer | shape | energy above the lowest (eV) |
| --- | --- | --- |
| 1 | C1-O2-C3-C4 141°; C3-C4-N5-C6 -158°; C4-N5-C7-Cl8 -70° | 0.000 |
| 2 | C1-O2-C3-C4 -157°; C3-C4-N5-C6 21°; C4-N5-C7-Cl8 -74° | 0.035 |
| 3 | C1-O2-C3-C4 34°; C3-C4-N5-C6 -153°; C4-N5-C7-Cl8 70° | 0.141 |